**Computed bond strengths of C=Cc1cccnc1CC (isolated molecules, 298.15 K, from a machine-learned potential, ±0.5 kcal/mol)**

| bond | radicals formed | bond dissociation enthalpy (kcal/mol) |
| --- | --- | --- |
| C-C | vinyl radical ([CH]=C) + CCc1[c]cccn1 | 114.6 |
| C-H | C=Cc1c[c]cnc1CC + hydrogen atom ([H]) | 113.2 |
| C-H | [CH]=Cc1cccnc1CC + hydrogen atom ([H]) | 111.4 |
| C-H | C=Cc1[c]ccnc1CC + hydrogen atom ([H]) | 111.4 |
| C-H | C=Cc1cc[c]nc1CC + hydrogen atom ([H]) | 107.2 |
| C-H | C=[C]c1cccnc1CC + hydrogen atom ([H]) | 101.6 |
| C-H | [CH2]Cc1ncccc1C=C + hydrogen atom ([H]) | 101.5 |
| C-C | C=Cc1[c]nccc1 + ethyl radical ([CH2]C) | 96.7 |
| C-H | C=Cc1cccnc1[CH]C + hydrogen atom ([H]) | 87.6 |
| C-C | [CH2]c1ncccc1C=C + methyl radical ([CH3]) | 78.5 |